## Computed isomers (gas phase, 298.15 K)

### C9H12O2 (±0.5 kcal/mol)

| isomer | relative enthalpy (kcal/mol) |
| --- | --- |
| CCOc1ccc(OC)cc1 | 22.8 |
| C[C@@H](CO)Oc1ccccc1 | 12.8 |
| OC(O)CCc1ccccc1 | 0.0 |
| CO[C@@H](O)Cc1ccccc1 | 9.8 |
| C=CCC(=O)/C=C(\O)C1CC1 | 37.1 |
| C#CCCC(=O)[C@@H](O)CC=C | 60.7 |
| COCc1cccc(CO)c1 | 21.8 |
| CC(C)(C)c1cc(=O)cco1 | 14.0 |

### C7H13OPS (±0.2 kcal/mol)

| isomer | relative enthalpy (kcal/mol) |
| --- | --- |
| CP(C)[C@@H]1C=C([S@](C)=O)C1 | 0.1 |
| CP(C)[C@@H]1C=C([S@@](C)=O)C1 | 0.0 |

### C6H10O3 (±0.19 kcal/mol)

| isomer | relative enthalpy (kcal/mol) |
| --- | --- |
| COC/C=C\OCC=O | 2.0 |
| COC/C=C/OCC=O | 0.0 |